# Calculated conformers (isolated molecules, atoms numbered as in the SMILES, hydrogens last, ±0.004 eV)

## NC(=O)/C=C/[C@H](O)CCO

| conformer | shape | energy above the lowest (eV) |
| --- | --- | --- |
| 1 | H11-N1-C2-O3 -9°; N1-C2-C4-C5 -175°; C4-C5-C6-O7 -125°; C5-C6-O7-H16 -161°; C5-C6-C8-C9 -171°; hydrogen bond O7-H···O10 1.94 Å | 0.000 |
| 2 | H11-N1-C2-O3 -9°; N1-C2-C4-C5 -174°; C4-C5-C6-O7 -126°; C5-C6-O7-H16 -163°; C5-C6-C8-C9 -176°; hydrogen bond O7-H···O10 1.97 Å | 0.004 |
| 3 | H11-N1-C2-O3 10°; N1-C2-C4-C5 -21°; C4-C5-C6-O7 -129°; C5-C6-O7-H16 -162°; C5-C6-C8-C9 -171°; hydrogen bond O7-H···O10 1.94 Å | 0.006 |
| 4 | H11-N1-C2-O3 4°; N1-C2-C4-C5 178°; C4-C5-C6-O7 -124°; C5-C6-O7-H16 51°; C5-C6-C8-C9 65°; hydrogen bond O10-H···O7 2.01 Å | 0.012 |
| 5 | H11-N1-C2-O3 159°; N1-C2-C4-C5 -23°; C4-C5-C6-O7 -129°; C5-C6-O7-H16 -165°; C5-C6-C8-C9 -176°; hydrogen bond O7-H···O10 1.97 Å | 0.020 |

## NC(=O)/C=C/[C@H](O)CCl

| conformer | shape | energy above the lowest (eV) |
| --- | --- | --- |
| 1 | H10-N1-C2-O3 175°; N1-C2-C4-C5 178°; C4-C5-C6-O7 2°; C5-C6-O7-H15 -175°; C5-C6-C8-Cl9 -178° | 0.000 |
| 2 | H10-N1-C2-O3 0°; N1-C2-C4-C5 -180°; C4-C5-C6-O7 -4°; C5-C6-O7-H15 -74°; C5-C6-C8-Cl9 67° | 0.042 |
| 3 | H10-N1-C2-O3 -170°; N1-C2-C4-C5 -175°; C4-C5-C6-O7 -133°; C5-C6-O7-H15 -172°; C5-C6-C8-Cl9 178° | 0.072 |
| 4 | H10-N1-C2-O3 -10°; N1-C2-C4-C5 29°; C4-C5-C6-O7 9°; C5-C6-O7-H15 -174°; C5-C6-C8-Cl9 -177° | 0.104 |
| 5 | H10-N1-C2-O3 -7°; N1-C2-C4-C5 -177°; C4-C5-C6-O7 -114°; C5-C6-O7-H15 -70°; C5-C6-C8-Cl9 65° | 0.109 |